Vibrations, computed (gas phase, harmonic):

**CO[C@@H]1CCC(=O)[C@H](C(=O)O)C1, C8H12O4**

Frequencies (harmonic, cm-1): 38, 71, 91, 117, 158, 168, 234, 271, 300, 340, 374, 406, 453, 473, 492, 578, 656, 714, 741, 784, 858, 868, 878, 919, 971, 1002, 1034, 1073, 1088, 1111, 1141, 1158, 1181, 1187, 1226, 1258, 1266, 1281, 1286, 1315, 1339, 1350, 1388, 1399, 1413, 1470, 1479, 1483, 1496, 1505, 1514, 1520, 1749, 1830, 2949, 3007, 3027, 3036, 3047, 3055, 3074, 3114, 3129, 3130, 3146, 3453
Zero-point energy: 524 kJ/mol
Entropy at 298.15 K (vibrations below 60 cm^-1 counted as 60): 444.6 J/(mol K)
Rotational constants (GHz): 1.391, 0.672, 0.478

**CSC(C)(C)CC(N)=O, C6H13NOS**

Frequencies (harmonic, cm-1): 46, 67, 114, 171, 194, 218, 244, 274, 283, 310, 345, 380, 405, 459, 491, 544, 597, 622, 719, 744, 856, 886, 928, 964, 974, 977, 998, 1039, 1111, 1162, 1194, 1239, 1263, 1335, 1358, 1393, 1404, 1422, 1469, 1481, 1489, 1493, 1495, 1506, 1518, 1630, 1760, 3033, 3037, 3048, 3053, 3105, 3110, 3117, 3122, 3125, 3138, 3147, 3530, 3686
Zero-point energy: 495 kJ/mol
Entropy at 298.15 K (vibrations below 60 cm^-1 counted as 60): 431.7 J/(mol K)
Rotational constants (GHz): 1.957, 1.008, 0.852